Bond lengths and angles, computed (gas phase, atoms numbered as in the SMILES, hydrogens last)

COc1ccc([SiH3])o1:

| bond | length (Å) |
| --- | --- |
| C1-O2 | 1.421 |
| O2-C3 | 1.331 |
| C3:C4 | 1.361 |
| C4:C5 | 1.432 |
| C5:C6 | 1.361 |
| C6-Si7 | 1.846 |
| C6:O8 | 1.391 |
| O8:C3 | 1.340 |

| angle | value (degrees) |
| --- | --- |
| C1-O2-C3 | 113.4 |
| O2-C3-C4 | 134.2 |
| O2-C3-O8 | 113.5 |
| C4-C3-O8 | 112.2 |
| C3-C4-C5 | 104.5 |
| C4-C5-C6 | 107.9 |
| C5-C6-Si7 | 132.6 |
| C5-C6-O8 | 108.4 |
| Si7-C6-O8 | 119.0 |
| C6-O8-C3 | 106.9 |

CP(C)(=O)c1ccc(F)o1:

| bond | length (Å) |
| --- | --- |
| C1-P2 | 1.796 |
| P2-C3 | 1.797 |
| P2=O4 | 1.473 |
| P2-C5 | 1.789 |
| C5:C6 | 1.357 |
| C6:C7 | 1.434 |
| C7:C8 | 1.350 |
| C8-F9 | 1.310 |
| C8:O10 | 1.336 |
| O10:C5 | 1.386 |

| angle | value (degrees) |
| --- | --- |
| C1-P2-C3 | 104.8 |
| C1-P2-O4 | 115.4 |
| C1-P2-C5 | 104.6 |
| C3-P2-O4 | 115.4 |
| C3-P2-C5 | 104.6 |
| O4-P2-C5 | 110.8 |
| P2-C5-C6 | 130.5 |
| P2-C5-O10 | 119.9 |
| C6-C5-O10 | 109.6 |
| C5-C6-C7 | 107.2 |
| C6-C7-C8 | 104.1 |
| C7-C8-F9 | 131.7 |
| C7-C8-O10 | 113.6 |
| F9-C8-O10 | 114.6 |

2-dimethylphosphorylfuran (CP(C)(=O)c1ccco1):

| bond | length (Å) |
| --- | --- |
| C1-P2 | 1.797 |
| P2-C3 | 1.797 |
| P2=O4 | 1.473 |
| P2-C5 | 1.791 |
| C5:C6 | 1.359 |
| C6:C7 | 1.430 |
| C7:C8 | 1.355 |
| C8:O9 | 1.358 |
| O9:C5 | 1.371 |

| angle | value (degrees) |
| --- | --- |
| C1-P2-C3 | 104.8 |
| C1-P2-O4 | 115.3 |
| C1-P2-C5 | 104.5 |
| C3-P2-O4 | 115.3 |
| C3-P2-C5 | 104.5 |
| O4-P2-C5 | 111.3 |
| P2-C5-C6 | 130.1 |
| P2-C5-O9 | 119.8 |
| C6-C5-O9 | 110.2 |
| C5-C6-C7 | 106.4 |
| C6-C7-C8 | 106.1 |
| C7-C8-O9 | 110.9 |
| C8-O9-C5 | 106.5 |